Enthalpies of homolysis, calculated (isolated molecules, 298.15 K, some bonds left out, machine-learned potential, ±2 kJ/mol):

CC#CC=[O+][O-]

bond	radicals formed	enthalpy of homolysis (kJ/mol)
C-H	[CH2]C#CC=[O+][O-] + hydrogen atom ([H])	318.6
C-H	CC#C[C]=[O+][O-] + hydrogen atom ([H])	449.5
C-C	methyl radical ([CH3]) + [C]#CC=[O+][O-]	469.0

CC1CC(O)C(=O)O1

bond	radicals formed	enthalpy of homolysis (kJ/mol)
C-H	CC1C[C](O)C(=O)O1 + hydrogen atom ([H])	356.4
C-O	CC1C[CH]C(=O)O1 + hydroxyl radical ([OH])	377.7
C-C	methyl radical ([CH3]) + O=C1O[CH]CC1O	381.0
C-H	C[C]1CC(O)C(=O)O1 + hydrogen atom ([H])	404.1
C-H	CC1[CH]C(O)C(=O)O1 + hydrogen atom ([H])	425.2
C-H	[CH2]C1CC(O)C(=O)O1 + hydrogen atom ([H])	431.8
O-H	CC1CC([O])C(=O)O1 + hydrogen atom ([H])	453.4

COC(=O)C1C=C1C=O

bond	radicals formed	enthalpy of homolysis (kJ/mol)
C-C	CO[C]=O + O=CC1=C[CH]1	355.0
C-O	methyl radical ([CH3]) + [O]C(=O)C1C=C1C=O	369.2
C-H	COC(=O)C1C=C1[C]=O + hydrogen atom ([H])	378.9
C-H	COC(=O)[C]1C=C1C=O + hydrogen atom ([H])	393.7
C-C	COC(=O)C1[C]=C1 + formyl radical ([CH]=O)	394.0
C-H	[CH2]OC(=O)C1C=C1C=O + hydrogen atom ([H])	416.4
C-O	methoxy radical (C[O]) + O=[C]C1C=C1C=O	422.2
C-H	COC(=O)C1[C]=C1C=O + hydrogen atom ([H])	463.5

C=CCC(N)CN(C)C

bond	radicals formed	enthalpy of homolysis (kJ/mol)
C-C	allyl radical ([CH2]C=C) + CN(C)C[CH]N	280.5
C-C	C=CC[CH]N + [CH2]N(C)C	312.9
C-N	C=CCC(N)C[N]C + methyl radical ([CH3])	325.0
C-N	[CH2]C(N)CC=C + C[N]C	339.5
C-H	C=C[CH]C(N)CN(C)C + hydrogen atom ([H])	363.9
C-N	C=CC[CH]CN(C)C + amino radical ([NH2])	365.2
C-H	C=CC[C](N)CN(C)C + hydrogen atom ([H])	376.5
C-H	[CH2]N(C)CC(N)CC=C + hydrogen atom ([H])	390.4
C-H	C=CCC(N)[CH]N(C)C + hydrogen atom ([H])	391.0
N-H	C=CCC([NH])CN(C)C + hydrogen atom ([H])	421.7
C-C	vinyl radical ([CH]=C) + [CH2]C(N)CN(C)C	422.0
C-H	C=[C]CC(N)CN(C)C + hydrogen atom ([H])	450.0
C-H	[CH]=CCC(N)CN(C)C + hydrogen atom ([H])	464.0

CC#CC(C)OC(C)=O

bond	radicals formed	enthalpy of homolysis (kJ/mol)
C-O	CC#C[CH]C + CC([O])=O	318.9
C-C	CC#C[CH]OC(C)=O + methyl radical ([CH3])	330.1
C-H	CC#C[C](C)OC(C)=O + hydrogen atom ([H])	372.8
C-H	[CH2]C#CC(C)OC(C)=O + hydrogen atom ([H])	382.3
C-C	CC#CC(C)O[C]=O + methyl radical ([CH3])	392.3
C-H	[CH2]C(=O)OC(C)C#CC + hydrogen atom ([H])	412.3
C-O	CC#CC(C)[O] + acetyl radical (C[C]=O)	422.1
C-H	[CH2]C(C#CC)OC(C)=O + hydrogen atom ([H])	432.4
C-C	[C]#CC + C[CH]OC(C)=O	503.1
C-C	methyl radical ([CH3]) + [C]#CC(C)OC(C)=O	527.6

OOCC=CC(F)(F)F

bond	radicals formed	enthalpy of homolysis (kJ/mol)
O-O	hydroxyl radical ([OH]) + [O]CC=CC(F)(F)F	182.7
C-O	[O]O + [CH2]C=CC(F)(F)F	228.6
O-H	[O]OCC=CC(F)(F)F + hydrogen atom ([H])	362.1
C-C	[CH]=CCOO + F[C](F)F	457.5
C-H	OOC[C]=CC(F)(F)F + hydrogen atom ([H])	463.3
C-H	OOCC=[C]C(F)(F)F + hydrogen atom ([H])	477.5
C-F	OOCC=C[C](F)F + fluorine atom ([F])	482.7

COCC(C)C(=O)OC

bond	radicals formed	enthalpy of homolysis (kJ/mol)
C-C	[CH2]OC + C[CH]C(=O)OC	332.0
C-O	methyl radical ([CH3]) + COC(=O)C(C)C[O]	351.5
C-C	COC[CH]C(=O)OC + methyl radical ([CH3])	353.8
C-O	methoxy radical (C[O]) + [CH2]C(C)C(=O)OC	361.9
C-O	COCC(C)C([O])=O + methyl radical ([CH3])	366.2
C-H	COC[C](C)C(=O)OC + hydrogen atom ([H])	384.9
C-C	C[CH]COC + CO[C]=O	389.1
C-H	CO[CH]C(C)C(=O)OC + hydrogen atom ([H])	401.7
C-H	[CH2]OCC(C)C(=O)OC + hydrogen atom ([H])	404.5
C-H	[CH2]OC(=O)C(C)COC + hydrogen atom ([H])	416.2
C-O	COCC(C)[C]=O + methoxy radical (C[O])	419.8
C-H	[CH2]C(COC)C(=O)OC + hydrogen atom ([H])	428.4

NC(=O)NOC(F)(F)F

bond	radicals formed	enthalpy of homolysis (kJ/mol)
N-O	[NH]C(N)=O + [O]C(F)(F)F	283.8
C-O	NC(=O)N[O] + F[C](F)F	294.0
C-N	N[C]=O + [NH]OC(F)(F)F	333.5
N-H	NC(=O)[N]OC(F)(F)F + hydrogen atom ([H])	387.8
C-N	amino radical ([NH2]) + O=[C]NOC(F)(F)F	421.8
N-H	[NH]C(=O)NOC(F)(F)F + hydrogen atom ([H])	475.0
C-F	NC(=O)NO[C](F)F + fluorine atom ([F])	539.6